Calculated conformers (isolated molecules, atoms numbered as in the SMILES, hydrogens last, from a machine-learned potential, ±0.004 eV):

O=C(O[C@@]12CCCC[C@@H]1CCCCN2)c1nccc2cncnc12:

| conformer | shape | energy above the lowest (eV) |
| --- | --- | --- |
| 1 | O1-C2-O3-C4 -2°; C2-O3-C4-C5 68°; O1-C2-C15-N16 75°; O3 on C4 axial; N14 on C4 equatorial; C10 on C9 axial; hydrogen bond N14-H···O1 2.24 Å | 0.000 |
| 2 | O1-C2-O3-C4 -6°; C2-O3-C4-C5 71°; O1-C2-C15-N16 -78°; O3 on C4 axial; N14 on C4 equatorial; C10 on C9 axial; hydrogen bond N14-H···O1 2.22 Å | 0.004 |
| 3 | O1-C2-O3-C4 6°; C2-O3-C4-C5 178°; O1-C2-C15-N16 76°; O3 on C4 axial; N14 on C4 equatorial; C10 on C9 axial | 0.135 |
| 4 | O1-C2-O3-C4 -2°; C2-O3-C4-C5 65°; O1-C2-C15-N16 -77°; hydrogen bond N14-H···O1 2.26 Å | 0.170 |

CC/C(O)=C/C(=O)CSC:

| conformer | shape | energy above the lowest (eV) |
| --- | --- | --- |
| 1 | C1-C2-C3-O4 -64°; C2-C3-O4-H16 179°; C3-C5-C6-O7 -1°; C5-C6-C8-S9 76°; C6-C8-S9-C10 64°; hydrogen bond O4-H···O7 1.66 Å | 0.000 |
| 2 | C1-C2-C3-O4 179°; C2-C3-O4-H16 180°; C3-C5-C6-O7 -1°; C5-C6-C8-S9 77°; C6-C8-S9-C10 64°; hydrogen bond O4-H···O7 1.66 Å | 0.003 |
| 3 | C1-C2-C3-O4 179°; C2-C3-O4-H16 180°; C3-C5-C6-O7 0°; C5-C6-C8-S9 -79°; C6-C8-S9-C10 -67°; hydrogen bond O4-H···O7 1.66 Å | 0.003 |
| 4 | C1-C2-C3-O4 62°; C2-C3-O4-H16 180°; C3-C5-C6-O7 0°; C5-C6-C8-S9 -169°; C6-C8-S9-C10 -70°; hydrogen bond O4-H···O7 1.66 Å | 0.090 |

CC/C(O)=C\C(=O)CSC:

| conformer | shape | energy above the lowest (eV) |
| --- | --- | --- |
| 1 | C1-C2-C3-O4 -89°; C2-C3-O4-H16 176°; C3-C5-C6-O7 -8°; C5-C6-C8-S9 71°; C6-C8-S9-C10 62° | 0.000 |
| 2 | C1-C2-C3-O4 92°; C2-C3-O4-H16 -177°; C3-C5-C6-O7 4°; C5-C6-C8-S9 69°; C6-C8-S9-C10 61° | 0.009 |
| 3 | C1-C2-C3-O4 88°; C2-C3-O4-H16 4°; C3-C5-C6-O7 10°; C5-C6-C8-S9 -76°; C6-C8-S9-C10 -65° | 0.052 |